# Acidities, computed (gas phase, 298.15 K, machine-learned potential, ±0.5 kcal/mol)

## CC(=O)Nc1nccc(Br)n1

ion formed: atom; deprotonation enthalpy (kcal/mol)
- CC(=O)[N-]c1nccc(Br)n1: N; 343.2
- [CH2-]C(=O)Nc1nccc(Br)n1: C; 361.4

## CC(=O)Nc1nccc(C(N)=O)n1

- CC(=O)[N-]c1nccc(C(N)=O)n1: N; 343.1
- CC(=O)Nc1nccc(C([NH-])=O)n1: N; 348.7
- [CH2-]C(=O)Nc1nccc(C(N)=O)n1: C; 359.0

## CC(=O)Nc1nccc(Cl)n1

- CC(=O)[N-]c1nccc(Cl)n1: N; 344.0
- [CH2-]C(=O)Nc1nccc(Cl)n1: C; 361.9